Isomers of C14H14O3, calculated (isolated molecules, 298.15 K, machine-learned potential, ±1.1 kJ/mol)

isomer	ΔH relative to the lowest isomer listed (kJ/mol)
C#CCCC(=O)/C=C(\O)c1ccc(OC)cc1	0.0
C#CCCC(=O)/C=C(/O)c1ccc(OC)cc1	56.0